Conformers of CO/C=C/OCC(C)(C)C (computed, isolated molecules, atoms numbered as in the SMILES, hydrogens last, from a machine-learned potential, ±0.4 kJ/mol)

{"conformer": "1", "shape": "C1-O2-C3-C4 0°; C3-C4-O5-C6 0°; C4-O5-C6-C7 -180°; O5-C6-C7-C8 -180°", "energy_above_the_lowest_kj_per_mol": 0.0}
{"conformer": "2", "shape": "C1-O2-C3-C4 2°; C3-C4-O5-C6 133°; C4-O5-C6-C7 174°; O5-C6-C7-C8 -61°", "energy_above_the_lowest_kj_per_mol": 3.0}
{"conformer": "3", "shape": "C1-O2-C3-C4 -134°; C3-C4-O5-C6 -2°; C4-O5-C6-C7 180°; O5-C6-C7-C8 -61°", "energy_above_the_lowest_kj_per_mol": 3.6}
{"conformer": "4", "shape": "C1-O2-C3-C4 -2°; C3-C4-O5-C6 -156°; C4-O5-C6-C7 95°; O5-C6-C7-C8 178°", "energy_above_the_lowest_kj_per_mol": 8.6}